Computed conformers (isolated molecules, atoms numbered as in the SMILES, hydrogens last, from a machine-learned potential, ±0.4 kJ/mol):

N#C[C@@]1(CNc2csnn2)CC[C@@H](C=O)C1

| conformer | shape | relative energy (kJ/mol) |
| --- | --- | --- |
| 1 | C2-C3-C4-N5 53°; C3-C4-N5-C6 77°; C4-N5-C6-C7 -155°; C12-C13-C14-O15 130° | 0.00 |
| 2 | C2-C3-C4-N5 -53°; C3-C4-N5-C6 -76°; C4-N5-C6-C7 154°; C12-C13-C14-O15 -15° | 1.04 |
| 3 | C2-C3-C4-N5 -56°; C3-C4-N5-C6 -163°; C4-N5-C6-C7 -156°; C12-C13-C14-O15 112° | 2.51 |
| 4 | C2-C3-C4-N5 -179°; C3-C4-N5-C6 108°; C4-N5-C6-C7 -24°; C12-C13-C14-O15 135° | 5.44 |
| 5 | C2-C3-C4-N5 -60°; C3-C4-N5-C6 -109°; C4-N5-C6-C7 -163°; C12-C13-C14-O15 -14° | 5.79 |

N#C[C@@]1(CNc2csnn2)CC[C@H](C=O)C1

| conformer | shape | relative energy (kJ/mol) |
| --- | --- | --- |
| 1 | C2-C3-C4-N5 179°; C3-C4-N5-C6 -90°; C4-N5-C6-C7 157°; C12-C13-C14-O15 -115°; hydrogen bond N5-H···O15 2.21 Å | 0.00 |
| 2 | C2-C3-C4-N5 52°; C3-C4-N5-C6 75°; C4-N5-C6-C7 -153°; C12-C13-C14-O15 -113° | 2.98 |
| 3 | C2-C3-C4-N5 176°; C3-C4-N5-C6 180°; C4-N5-C6-C7 -161°; C12-C13-C14-O15 -112°; hydrogen bond N5-H···O15 2.08 Å | 4.46 |
| 4 | C2-C3-C4-N5 -57°; C3-C4-N5-C6 -165°; C4-N5-C6-C7 22°; C12-C13-C14-O15 -102° | 4.84 |
| 5 | C2-C3-C4-N5 -63°; C3-C4-N5-C6 109°; C4-N5-C6-C7 -34°; C12-C13-C14-O15 -104° | 5.86 |

C#C/N=C\C=C/c1ccncc1

| conformer | shape | relative energy (kJ/mol) |
| --- | --- | --- |
| 1 | N3-C4-C5-C6 173°; C5-C6-C7-C8 -41° | 0.00 |
| 2 | N3-C4-C5-C6 180°; C5-C6-C7-C8 91° | 6.65 |
| 3 | N3-C4-C5-C6 48°; C5-C6-C7-C8 -149° | 16.41 |

C#C/N=C\C=C\c1ccncc1

| conformer | shape | relative energy (kJ/mol) |
| --- | --- | --- |
| 1 | N3-C4-C5-C6 180°; C5-C6-C7-C8 2° | 0.00 |
| 2 | N3-C4-C5-C6 1°; C5-C6-C7-C8 -176° | 14.37 |

C#C[C@@](C)(c1ncc(NS(=O)(=O)C2CC2)o1)n1nnnc1C=O

| conformer | shape | relative energy (kJ/mol) |
| --- | --- | --- |
| 1 | C2-C3-C5-N6 154°; C7-C8-N9-S10 -80°; C8-N9-S10-O11 60°; N9-S10-C13-C14 -144°; C2-C3-N17-N18 112° | 0.00 |
| 2 | C2-C3-C5-N6 141°; C7-C8-N9-S10 -83°; C8-N9-S10-O11 52°; N9-S10-C13-C14 81°; C2-C3-N17-N18 117° | 0.54 |
| 3 | C2-C3-C5-N6 152°; C7-C8-N9-S10 97°; C8-N9-S10-O11 148°; N9-S10-C13-C14 -81°; C2-C3-N17-N18 112° | 8.39 |
| 4 | C2-C3-C5-N6 93°; C7-C8-N9-S10 108°; C8-N9-S10-O11 165°; N9-S10-C13-C14 85°; C2-C3-N17-N18 12° | 9.28 |
| 5 | C2-C3-C5-N6 -90°; C7-C8-N9-S10 100°; C8-N9-S10-O11 -179°; N9-S10-C13-C14 79°; C2-C3-N17-N18 12° | 11.83 |

NNc1c(/C=N/c2ccnnc2)ccc(N)c1C(=O)O

| conformer | shape | relative energy (kJ/mol) |
| --- | --- | --- |
| 1 | H21-N1-N2-C3 117°; N1-N2-C3-C4 -151°; C3-C4-C5-N6 -3°; C5-N6-C7-C8 -41°; C14-C15-N16-H30 14°; hydrogen bond N2-H···N6 1.88 Å; hydrogen bond N16-H···O19 1.99 Å | 0.00 |
| 2 | H21-N1-N2-C3 -73°; N1-N2-C3-C4 113°; C3-C4-C5-N6 1°; C5-N6-C7-C8 138°; C14-C15-N16-H30 13°; hydrogen bond N2-H···N6 1.89 Å; hydrogen bond N16-H···O19 1.89 Å | 5.58 |
| 3 | H21-N1-N2-C3 94°; N1-N2-C3-C4 45°; C3-C4-C5-N6 -166°; C5-N6-C7-C8 136°; C14-C15-N16-H30 12°; hydrogen bond N2-H···O19 1.78 Å | 14.51 |
| 4 | H21-N1-N2-C3 94°; N1-N2-C3-C4 46°; C3-C4-C5-N6 -167°; C5-N6-C7-C8 -47°; C14-C15-N16-H30 -167°; hydrogen bond N2-H···O19 1.78 Å | 15.15 |
| 5 | H21-N1-N2-C3 153°; N1-N2-C3-C4 -52°; C3-C4-C5-N6 167°; C5-N6-C7-C8 46°; C14-C15-N16-H30 7°; hydrogen bond N16-H···O19 1.84 Å | 16.58 |